Calculated bonds broken and formed (gas phase, 298.15 K, bond dissociation enthalpies in kJ/mol, ±2 kJ/mol):

COC(=O)c1cccc2ccc(OC)cc12 + S (hydrogen sulfide) → COC(=O)c1cccc2ccc(S)cc12 + CO (methanol): ΔH 6.3 kJ/mol
  broken: C-O in COC(=O)c1cccc2ccc(OC)cc12 433.4, S-H in S (hydrogen sulfide) 380.5
  formed: C-S in COC(=O)c1cccc2ccc(S)cc12 369.5, O-H in CO (methanol) 438.1

Fc1nc[nH]n1 + N (ammonia) → NF + c1nc[nH]n1: ΔH 211.3 kJ/mol
  broken: F-C in Fc1nc[nH]n1 552.2, N-H in N (ammonia) 448.6
  formed: F-N in NF 291.8, C-H in c1nc[nH]n1 497.7

O=C(O)C=CCF + OO (hydrogen peroxide) → O (water) + O=C(O)C(O)=CCF: ΔH -288.2 kJ/mol
  broken: H-C in O=C(O)C=CCF 476.1, O-O in OO (hydrogen peroxide) 209.5
  formed: H-O in O (water) 496.4, C-O in O=C(O)C(O)=CCF 477.4